Binding of pairs of molecules (calculated, gas phase, best geometry found, against the relaxed molecules far apart, machine-learned potential, ±0.1 kcal/mol)

pair,energy gained on contact (kcal/mol),closest contact
ethane (CC) with acetamide (CC(N)=O),2.1,H···O 2.56 Å
CO[C@@](C)(O)Cl with bromomethane (CBr),3.8,O···H 2.50 Å
C=CCOC with ethylene oxide (C1CO1),4.8,O···H 2.55 Å
toluene (Cc1ccccc1) with 2-hydroxypyridine (Oc1ccccn1),5.2,C···H 2.48 Å
C=CN(C)C[SiH3] with ethylene oxide (C1CO1),5.3,H···H 2.42 Å
O=C=CCO with methanethiol (CS),5.6,H···S 2.45 Å
CC#CBC[SiH3] with pyrrole (c1cc[nH]c1),5.6,H···H 2.15 Å
CC(C)CBr with N-methylacetamide (CNC(C)=O),5.7,H···O 2.31 Å
c1cnc[nH]1 with toluene (Cc1ccccc1),6.0,H···C 2.59 Å
acetic acid (CC(=O)O) with methylphosphine (CP),6.4,H···P 2.39 Å
Brc1ccc[nH]1 with ethylene oxide (C1CO1),8.3,H···O 1.88 Å
O=CC1CC1 with hydrogen fluoride (F),9.9,O···H 1.68 Å